Calculated reaction energies (isolated molecules, 298.15 K, machine-learned potential, ±3 kJ/mol)

reaction                                                                     type                                heat of reaction (kJ/mol)
CC(C)C(CO)N=O + chlorine, ClCl -> CC(C)C(N=O)C(O)Cl + hydrogen chloride, Cl  chlorination of a saturated carbon  -132